Conformers of COCC/C(=N\CCO)OC, calculated (isolated molecules, atoms numbered as in the SMILES, hydrogens last, ±0.004 eV)

conformer  shape                                                                                                                     relative energy (eV)
1          C1-O2-C3-C4 -178°; O2-C3-C4-C5 56°; C3-C4-C5-N6 -124°; C5-N6-C7-C8 94°; N6-C7-C8-O9 -78°; hydrogen bond O9-H···O2 1.92 Å  0.000
2          C1-O2-C3-C4 177°; O2-C3-C4-C5 -65°; C3-C4-C5-N6 99°; C5-N6-C7-C8 -139°; N6-C7-C8-O9 -56°; hydrogen bond O9-H···N6 2.24 Å  0.067
3          C1-O2-C3-C4 177°; O2-C3-C4-C5 -64°; C3-C4-C5-N6 103°; C5-N6-C7-C8 171°; N6-C7-C8-O9 56°; hydrogen bond O9-H···N6 2.24 Å   0.074
4          C1-O2-C3-C4 76°; O2-C3-C4-C5 176°; C3-C4-C5-N6 -92°; C5-N6-C7-C8 178°; N6-C7-C8-O9 -57°; hydrogen bond O9-H···N6 2.28 Å   0.150
5          C1-O2-C3-C4 -178°; O2-C3-C4-C5 64°; C3-C4-C5-N6 81°; C5-N6-C7-C8 175°; N6-C7-C8-O9 -56°; hydrogen bond O9-H···N6 2.26 Å   0.156